## Vibrations of CCO[C@@H]1OC[C@@H]([C@@H](CO)OC(F)(F)F)CC[C@@H]1C, C12H21F3O4 (computed, gas phase, harmonic)

Frequencies (harmonic, cm-1): 29, 34, 43, 46, 55, 87, 101, 123, 153, 169, 183, 207, 214, 233, 252, 261, 280, 282, 321, 344, 358, 370, 388, 422, 439, 458, 479, 521, 541, 576, 619, 634, 652, 684, 702, 797, 819, 838, 858, 884, 905, 937, 949, 959, 988, 1015, 1025, 1049, 1066, 1083, 1084, 1099, 1123, 1125, 1136, 1160, 1170, 1187, 1190, 1195, 1211, 1229, 1238, 1258, 1271, 1279, 1305, 1306, 1315, 1332, 1345, 1366, 1374, 1381, 1389, 1399, 1405, 1409, 1412, 1418, 1422, 1429, 1446, 1447, 1493, 1494, 1498, 1502, 1504, 1508, 1511, 1529, 1538, 3008, 3011, 3011, 3017, 3021, 3026, 3035, 3038, 3050, 3059, 3073, 3078, 3080, 3086, 3110, 3121, 3128, 3130, 3132, 3134, 3841
Zero-point energy: 211.7 kcal/mol
Entropy at 298.15 K (vibrations below 60 cm^-1 counted as 60): 604.7 J/(mol K)
Rotational constants (GHz): 0.572, 0.219, 0.174